# Calculated bond dissociation enthalpy by substituent (isolated molecules, 298.15 K, ±0.02 eV)

substituent: molecule; product; bond dissociation enthalpy (eV)
fluoro: C=CC(F)OC(C)=O; C=CC(F)O[C]=O + [CH3]; 4.111
cyanomethyl: C=CC(CC#N)OC(C)=O; C=CC(CC#N)O[C]=O + [CH3]; 4.146
isopropenyl: C=CC(OC(C)=O)C(=C)C; C=CC(O[C]=O)C(=C)C + [CH3]; 4.062
dihydroxyboryl: C=CC(OC(C)=O)B(O)O; C=CC(O[C]=O)B(O)O + [CH3]; 4.064
4-aminophenyl: C=CC(OC(C)=O)c1ccc(N)cc1; C=CC(O[C]=O)c1ccc(N)cc1 + [CH3]; 4.057

aminomethyl: CSc1cccc2ccc(CN)cc12; CSc1c[c]cc2ccc(CN)cc12 + [H]; 4.886
vinyl: C=Cc1ccc2cccc(SC)c2c1; C=Cc1ccc2c[c]cc(SC)c2c1 + [H]; 4.890
hydroxymethyl: CSc1cccc2ccc(CO)cc12; CSc1c[c]cc2ccc(CO)cc12 + [H]; 4.890
methoxycarbonyl: COC(=O)c1ccc2cccc(SC)c2c1; COC(=O)c1ccc2c[c]cc(SC)c2c1 + [H]; 4.887
dimethylamino: CSc1cccc2ccc(N(C)C)cc12; CSc1c[c]cc2ccc(N(C)C)cc12 + [H]; 4.893